**Bond dissociation enthalpies of CC(O)CCS(C)(=O)=O (computed, gas phase, 298.15 K, ±0.5 kcal/mol)**

| bond | radicals formed | bond dissociation enthalpy (kcal/mol) |
| --- | --- | --- |
| C-C | methyl radical, [CH3] + CS(=O)(=O)CC[CH]O | 86.0 |
| C-O | C[CH]CCS(C)(=O)=O + hydroxyl radical, [OH] | 97.9 |
| C-C | C[CH]O + [CH2]CS(C)(=O)=O | 87.5 |
| C-C | [CH2]C(C)O + [CH2]S(C)(=O)=O | 95.3 |
| C-S | [CH2]CC(C)O + C[S](=O)=O | 73.5 |
| C-S | CC(O)CC[S](=O)=O + methyl radical, [CH3] | 72.8 |
| C-H | [CH2]C(O)CCS(C)(=O)=O + hydrogen atom, [H] | 103.0 |
| C-H | C[C](O)CCS(C)(=O)=O + hydrogen atom, [H] | 94.6 |
| O-H | CC([O])CCS(C)(=O)=O + hydrogen atom, [H] | 107.0 |
| C-H | CC(O)[CH]CS(C)(=O)=O + hydrogen atom, [H] | 97.7 |
| C-H | CC(O)C[CH]S(C)(=O)=O + hydrogen atom, [H] | 99.3 |
| C-H | [CH2]S(=O)(=O)CCC(C)O + hydrogen atom, [H] | 105.0 |